Bonds broken and formed (calculated, gas phase, 298.15 K, bond dissociation enthalpies in kJ/mol, ±2 kJ/mol)

C1=CC=CC(c2ccccc2)C=C1 + Br -> Brc1ccccc1 + C1=CC=CCC=C1: ΔH 13.9 kJ/mol
  broken: C-C in C1=CC=CC(c2ccccc2)C=C1 303.7, Br-H in Br 364.7
  formed: C-Br in Brc1ccccc1 343.3, C-H in C1=CC=CCC=C1 311.2